Conformers (calculated, isolated molecules, atoms numbered as in the SMILES, hydrogens last, from a machine-learned potential, ±0.1 kcal/mol)

**CCO[C@@]1(CCCc2nccnn2)CNC[C@](/C=N/O)(C(F)F)C1**

| conformer | shape | relative energy (kcal/mol) |
| --- | --- | --- |
| 1 | C1-C2-O3-C4 -109°; C2-O3-C4-C5 -62°; O3-C4-C5-C6 -31°; C4-C5-C6-C7 -57°; C5-C6-C7-C8 -173°; O3 on C4 axial; C5 on C4 equatorial; C18 on C17 axial; C21 on C17 equatorial | 0.00 |
| 2 | C1-C2-O3-C4 -170°; C2-O3-C4-C5 -51°; O3-C4-C5-C6 -165°; C4-C5-C6-C7 -169°; C5-C6-C7-C8 64° | 2.33 |
| 3 | C1-C2-O3-C4 176°; C2-O3-C4-C5 55°; O3-C4-C5-C6 54°; C4-C5-C6-C7 -176°; C5-C6-C7-C8 60° | 2.67 |
| 4 | C1-C2-O3-C4 167°; C2-O3-C4-C5 50°; O3-C4-C5-C6 59°; C4-C5-C6-C7 -173°; C5-C6-C7-C8 -59° | 3.09 |
| 5 | C1-C2-O3-C4 174°; C2-O3-C4-C5 -72°; O3-C4-C5-C6 -53°; C4-C5-C6-C7 179°; C5-C6-C7-C8 65° | 4.88 |

**COC(=O)C(=O)Oc1ccccc1**

| conformer | shape | relative energy (kcal/mol) |
| --- | --- | --- |
| 1 | C1-O2-C3-O4 0°; O2-C3-C5-O6 -1°; C3-C5-O7-C8 -180°; C5-O7-C8-C9 67° | 0.00 |
| 2 | C1-O2-C3-O4 1°; O2-C3-C5-O6 97°; C3-C5-O7-C8 -179°; C5-O7-C8-C9 88° | 0.55 |
| 3 | C1-O2-C3-O4 -3°; O2-C3-C5-O6 108°; C3-C5-O7-C8 -8°; C5-O7-C8-C9 119° | 2.53 |
| 4 | C1-O2-C3-O4 178°; O2-C3-C5-O6 -62°; C3-C5-O7-C8 176°; C5-O7-C8-C9 -56° | 5.56 |
| 5 | C1-O2-C3-O4 -178°; O2-C3-C5-O6 63°; C3-C5-O7-C8 -175°; C5-O7-C8-C9 106° | 5.77 |

**C1C[C@@H]2CSCC[C@@H]3CCSC[C@@H]3[C@@H]2C1**

| conformer | shape | relative energy (kcal/mol) |
| --- | --- | --- |
| 1 | C7 on C8 equatorial; C14 on C13 axial | 0.00 |
| 2 | differs in other angles | 3.99 |
| 3 | differs in other angles | 4.81 |
| 4 | differs in other angles | 5.26 |
| 5 | differs in other angles | 7.81 |